Bond lengths and angles of CN(C)C/C(O)=C/C#N (calculated, gas phase, atoms numbered as in the SMILES, hydrogens last)

| bond | length (Å) |
| --- | --- |
| C1-N2 | 1.454 |
| N2-C3 | 1.458 |
| N2-C4 | 1.455 |
| C4-C5 | 1.505 |
| C5-O6 | 1.339 |
| C5=C7 | 1.342 |
| C7-C8 | 1.422 |
| C8#N9 | 1.159 |

| angle | value (degrees) |
| --- | --- |
| C1-N2-C3 | 110.7 |
| C1-N2-C4 | 111.4 |
| C3-N2-C4 | 110.7 |
| N2-C4-C5 | 109.1 |
| C4-C5-O6 | 114.3 |
| C4-C5-C7 | 123.5 |
| O6-C5-C7 | 122.1 |
| C5-C7-C8 | 122.4 |
| C7-C8-N9 | 178.4 |